Conformers (calculated, isolated molecules, atoms numbered as in the SMILES, hydrogens last, from a machine-learned potential, ±0.4 kJ/mol)

C=C[C@@H](CCl)N/C=C/Cc1ccccc1

conformer	shape	energy above the lowest (kJ/mol)
1	C1-C2-C3-C4 95°; C2-C3-C4-Cl5 -179°; C2-C3-N6-C7 76°; C3-N6-C7-C8 -12°; C7-C8-C9-C10 116°	0.00
2	C1-C2-C3-C4 112°; C2-C3-C4-Cl5 -179°; C2-C3-N6-C7 66°; C3-N6-C7-C8 141°; C7-C8-C9-C10 -117°	2.04
3	C1-C2-C3-C4 -123°; C2-C3-C4-Cl5 67°; C2-C3-N6-C7 69°; C3-N6-C7-C8 -147°; C7-C8-C9-C10 -116°	3.53
4	C1-C2-C3-C4 119°; C2-C3-C4-Cl5 64°; C2-C3-N6-C7 61°; C3-N6-C7-C8 -146°; C7-C8-C9-C10 115°	5.09
5	C1-C2-C3-C4 10°; C2-C3-C4-Cl5 67°; C2-C3-N6-C7 67°; C3-N6-C7-C8 16°; C7-C8-C9-C10 119°	6.37

C=C[C@@H](CCl)N/C=C\Cc1ccccc1

conformer	shape	energy above the lowest (kJ/mol)
1	C1-C2-C3-C4 123°; C2-C3-C4-Cl5 -62°; C2-C3-N6-C7 71°; C3-N6-C7-C8 -146°; C7-C8-C9-C10 53°	0.00
2	C1-C2-C3-C4 112°; C2-C3-C4-Cl5 -179°; C2-C3-N6-C7 64°; C3-N6-C7-C8 146°; C7-C8-C9-C10 95°	1.18
3	C1-C2-C3-C4 117°; C2-C3-C4-Cl5 -67°; C2-C3-N6-C7 68°; C3-N6-C7-C8 143°; C7-C8-C9-C10 -44°	1.29
4	C1-C2-C3-C4 -5°; C2-C3-C4-Cl5 -168°; C2-C3-N6-C7 157°; C3-N6-C7-C8 152°; C7-C8-C9-C10 -47°	1.47
5	C1-C2-C3-C4 -127°; C2-C3-C4-Cl5 66°; C2-C3-N6-C7 70°; C3-N6-C7-C8 -154°; C7-C8-C9-C10 132°	3.27